**Bond dissociation enthalpy by substituent (calculated, gas phase, 298.15 K, ±2 kJ/mol)**

{"substituent": "carbamoyl", "molecule": "NC(=O)N1CCC(F)CC1=O", "product": "NC(=O)N1C[CH]C(F)CC1=O + [H]", "bond_dissociation_enthalpy_kj_per_mol": 419.5}
{"substituent": "dimethylamino", "molecule": "CN(C)N1CCC(F)CC1=O", "product": "CN(C)N1C[CH]C(F)CC1=O + [H]", "bond_dissociation_enthalpy_kj_per_mol": 421.6}
{"substituent": "methoxycarbonyl", "molecule": "COC(=O)N1CCC(F)CC1=O", "product": "COC(=O)N1C[CH]C(F)CC1=O + [H]", "bond_dissociation_enthalpy_kj_per_mol": 421.7}
{"substituent": "hydroxymethyl", "molecule": "O=C1CC(F)CCN1CO", "product": "O=C1CC(F)[CH]CN1CO + [H]", "bond_dissociation_enthalpy_kj_per_mol": 422.5}
{"substituent": "methyl", "molecule": "CN1CCC(F)CC1=O", "product": "CN1C[CH]C(F)CC1=O + [H]", "bond_dissociation_enthalpy_kj_per_mol": 422.7}
{"substituent": "acetoxy", "molecule": "CC(=O)ON1CCC(F)CC1=O", "product": "CC(=O)ON1C[CH]C(F)CC1=O + [H]", "bond_dissociation_enthalpy_kj_per_mol": 423.2}
{"substituent": "phenyl", "molecule": "O=C1CC(F)CCN1c1ccccc1", "product": "O=C1CC(F)[CH]CN1c1ccccc1 + [H]", "bond_dissociation_enthalpy_kj_per_mol": 424.1}
{"substituent": "mercapto", "molecule": "O=C1CC(F)CCN1S", "product": "O=C1CC(F)[CH]CN1S + [H]", "bond_dissociation_enthalpy_kj_per_mol": 424.6}
{"substituent": "trifluoromethyl", "molecule": "O=C1CC(F)CCN1C(F)(F)F", "product": "O=C1CC(F)[CH]CN1C(F)(F)F + [H]", "bond_dissociation_enthalpy_kj_per_mol": 424.9}
{"substituent": "methoxy", "molecule": "CON1CCC(F)CC1=O", "product": "CON1C[CH]C(F)CC1=O + [H]", "bond_dissociation_enthalpy_kj_per_mol": 425.5}
{"substituent": "bromo", "molecule": "O=C1CC(F)CCN1Br", "product": "O=C1CC(F)[CH]CN1Br + [H]", "bond_dissociation_enthalpy_kj_per_mol": 426.1}
{"substituent": "fluoro", "molecule": "O=C1CC(F)CCN1F", "product": "O=C1CC(F)[CH]CN1F + [H]", "bond_dissociation_enthalpy_kj_per_mol": 427.8}

{"substituent": "propynyl", "molecule": "CC#CCC(N)C(F)(F)F", "product": "CC#CCC([NH])C(F)(F)F + [H]", "bond_dissociation_enthalpy_kj_per_mol": 427.8}
{"substituent": "carboxy", "molecule": "NC(CC(=O)O)C(F)(F)F", "product": "[NH]C(CC(=O)O)C(F)(F)F + [H]", "bond_dissociation_enthalpy_kj_per_mol": 430.2}
{"substituent": "2-oxopropyl", "molecule": "CC(=O)CCC(N)C(F)(F)F", "product": "CC(=O)CCC([NH])C(F)(F)F + [H]", "bond_dissociation_enthalpy_kj_per_mol": 431.0}
{"substituent": "benzyl", "molecule": "NC(CCc1ccccc1)C(F)(F)F", "product": "[NH]C(CCc1ccccc1)C(F)(F)F + [H]", "bond_dissociation_enthalpy_kj_per_mol": 431.6}
{"substituent": "fluoromethyl", "molecule": "NC(CCF)C(F)(F)F", "product": "[NH]C(CCF)C(F)(F)F + [H]", "bond_dissociation_enthalpy_kj_per_mol": 432.0}
{"substituent": "H", "molecule": "CC(N)C(F)(F)F", "product": "CC([NH])C(F)(F)F + [H]", "bond_dissociation_enthalpy_kj_per_mol": 433.2}
{"substituent": "hydroxy", "molecule": "NC(CO)C(F)(F)F", "product": "[NH]C(CO)C(F)(F)F + [H]", "bond_dissociation_enthalpy_kj_per_mol": 433.6}